## Conformers of CC[C@@H](O)CC(=O)Cc1ccco1, computed (isolated molecules, atoms numbered as in the SMILES, hydrogens last, ±0.4 kJ/mol)

| conformer | shape | ΔE (kJ/mol) |
| --- | --- | --- |
| 1 | C1-C2-C3-O4 172°; C2-C3-O4-H20 -176°; C2-C3-C5-C6 178°; C3-C5-C6-O7 11°; C5-C6-C8-C9 66°; hydrogen bond O4-H···O7 2.08 Å | 0.00 |
| 2 | C1-C2-C3-O4 -61°; C2-C3-O4-H20 -176°; C2-C3-C5-C6 176°; C3-C5-C6-O7 14°; C5-C6-C8-C9 71°; hydrogen bond O4-H···O7 2.07 Å | 0.99 |
| 3 | C1-C2-C3-O4 63°; C2-C3-O4-H20 -173°; C2-C3-C5-C6 -180°; C3-C5-C6-O7 3°; C5-C6-C8-C9 172°; hydrogen bond O4-H···O7 2.11 Å | 1.37 |
| 4 | C1-C2-C3-O4 169°; C2-C3-O4-H20 171°; C2-C3-C5-C6 172°; C3-C5-C6-O7 48°; C5-C6-C8-C9 48°; hydrogen bond O4-H···O7 2.03 Å | 1.95 |
| 5 | C1-C2-C3-O4 59°; C2-C3-O4-H20 69°; C2-C3-C5-C6 -66°; C3-C5-C6-O7 -18°; C5-C6-C8-C9 39°; hydrogen bond O4-H···O7 2.04 Å | 2.46 |